**Bonds broken and formed (calculated, isolated molecules, 298.15 K, bond dissociation enthalpies in kJ/mol, machine-learned potential, ±2 kJ/mol)**

O=C(O)C(C(=O)O)c1ccc(Cl)cc1 + CCl (chloromethane) -> Cc1ccc(Cl)cc1 + O=C(O)C(Cl)C(=O)O; broken C-C in O=C(O)C(C(=O)O)c1ccc(Cl)cc1 392, C-Cl in CCl (chloromethane) 350; formed C-C in Cc1ccc(Cl)cc1 435, C-Cl in O=C(O)C(Cl)C(=O)O 285; ΔH 742 - 720 = 22 kJ/mol

O=C(O)C(C(=O)O)c1ccccc1 + BrBr (bromine) -> Brc1ccccc1 (bromobenzene) + O=C(O)C(Br)C(=O)O; broken C-C in O=C(O)C(C(=O)O)c1ccccc1 389, Br-Br in BrBr (bromine) 192; formed C-Br in Brc1ccccc1 (bromobenzene) 343, C-Br in O=C(O)C(Br)C(=O)O 233; ΔH 581 - 576 = 5 kJ/mol

O=C(O)C(C(=O)O)c1ccco1 + ClCl (chlorine) -> O=C(O)C(Cl)(C(=O)O)c1ccco1 + Cl (hydrogen chloride); broken C-H in O=C(O)C(C(=O)O)c1ccco1 316, Cl-Cl in ClCl (chlorine) 242; formed C-Cl in O=C(O)C(Cl)(C(=O)O)c1ccco1 213, H-Cl in Cl (hydrogen chloride) 431; ΔH 558 - 644 = -86 kJ/mol

O=C(O)C(C(=O)O)c1cccs1 + [H][H] (hydrogen) -> O=C(O)Cc1cccs1 (2-carboxymethylthiophene) + O=CO (formic acid); broken C-C in O=C(O)C(C(=O)O)c1cccs1 275, H-H in [H][H] (hydrogen) 435; formed C-H in O=C(O)Cc1cccs1 (2-carboxymethylthiophene) 329, C-H in O=CO (formic acid) 412; ΔH 710 - 741 = -31 kJ/mol

O=C(O)C(Cl)C(=O)O + C (methane) -> CC(Cl)C(=O)O + O=CO (formic acid); broken C-C in O=C(O)C(Cl)C(=O)O 319, C-H in C (methane) 438; formed C-C in CC(Cl)C(=O)O 346, C-H in O=CO (formic acid) 412; ΔH 757 - 758 = -1 kJ/mol